Conformers of CS[C@@H]1CC[C@H](CC(C)=O)C1, calculated (gas phase, atoms numbered as in the SMILES, hydrogens last, from a machine-learned potential, ±0.4 kJ/mol)

conformer,shape,relative energy (kJ/mol)
1,C1-S2-C3-C4 -73°; C5-C6-C7-C8 175°; C6-C7-C8-C9 169°,0.00
2,C1-S2-C3-C4 -175°; C5-C6-C7-C8 173°; C6-C7-C8-C9 171°,1.29
3,C1-S2-C3-C4 -179°; C5-C6-C7-C8 175°; C6-C7-C8-C9 173°,1.42
4,C1-S2-C3-C4 -175°; C5-C6-C7-C8 66°; C6-C7-C8-C9 -173°,2.18
5,C1-S2-C3-C4 -63°; C5-C6-C7-C8 68°; C6-C7-C8-C9 -168°,2.41